# Calculated bond dissociation enthalpy by substituent (gas phase, 298.15 K, machine-learned potential, ±0.5 kcal/mol)

substituent: molecule; product; bond dissociation enthalpy (kcal/mol)
phenyl: CC(C)(Cc1ccccc1)C1CC1; CC(C)([CH]c1ccccc1)C1CC1 + [H]; 91.2
mercapto: CC(C)(CS)C1CC1; CC(C)([CH]S)C1CC1 + [H]; 94.2
hydroxy: CC(C)(CO)C1CC1; CC(C)([CH]O)C1CC1 + [H]; 95.5
tert-butyl: CC(C)(C)CC(C)(C)C1CC1; CC(C)(C)[CH]C(C)(C)C1CC1 + [H]; 98.2
chloro: CC(C)(CCl)C1CC1; CC(C)([CH]Cl)C1CC1 + [H]; 98.2
acetoxy: CC(=O)OCC(C)(C)C1CC1; CC(=O)O[CH]C(C)(C)C1CC1 + [H]; 98.7
bromo: CC(C)(CBr)C1CC1; CC(C)([CH]Br)C1CC1 + [H]; 99.3
hydroxymethyl: CC(C)(CCO)C1CC1; CC(C)([CH]CO)C1CC1 + [H]; 99.8